Calculated enthalpies of homolysis (isolated molecules, 298.15 K, ±0.5 kcal/mol)

C=Cc1cccc(O)c1:

bond: radicals formed; enthalpy of homolysis (kcal/mol)
C-C: vinyl radical, [CH]=C + Oc1c[c]ccc1; 115.8
C-O: C=Cc1c[c]ccc1 + hydroxyl radical, [OH]; 111.4
C-H: [CH]=Cc1cccc(O)c1 + hydrogen atom, [H]; 110.8
C-H: C=[C]c1cccc(O)c1 + hydrogen atom, [H]; 103.3
C-H: C=Cc1[c]ccc(O)c1 + hydrogen atom, [H]; 114.0
C-H: C=Cc1c[c]cc(O)c1 + hydrogen atom, [H]; 112.7
C-H: C=Cc1cc[c]c(O)c1 + hydrogen atom, [H]; 113.6
O-H: C=Cc1cccc([O])c1 + hydrogen atom, [H]; 88.0
C-H: C=Cc1[c]c(O)ccc1 + hydrogen atom, [H]; 112.9

CCc1cccc(F)c1:

C-C: methyl radical, [CH3] + [CH2]c1cccc(F)c1; 77.7
C-C: ethyl radical, [CH2]C + Fc1c[c]ccc1; 102.6
C-F: CCc1c[c]ccc1 + fluorine atom, [F]; 126.6
C-H: [CH2]Cc1cccc(F)c1 + hydrogen atom, [H]; 101.8
C-H: C[CH]c1cccc(F)c1 + hydrogen atom, [H]; 87.3
C-H: CCc1[c]ccc(F)c1 + hydrogen atom, [H]; 113.5
C-H: CCc1c[c]cc(F)c1 + hydrogen atom, [H]; 112.8
C-H: CCc1cc[c]c(F)c1 + hydrogen atom, [H]; 115.4
C-H: CCc1[c]c(F)ccc1 + hydrogen atom, [H]; 115.1

CCc1cccc(N)c1:

C-C: methyl radical, [CH3] + [CH2]c1cccc(N)c1; 77.5
C-C: ethyl radical, [CH2]C + Nc1c[c]ccc1; 101.9
C-N: CCc1c[c]ccc1 + amino radical, [NH2]; 103.8
C-H: [CH2]Cc1cccc(N)c1 + hydrogen atom, [H]; 101.7
C-H: C[CH]c1cccc(N)c1 + hydrogen atom, [H]; 87.6
C-H: CCc1[c]ccc(N)c1 + hydrogen atom, [H]; 113.5
C-H: CCc1c[c]cc(N)c1 + hydrogen atom, [H]; 112.3
C-H: CCc1cc[c]c(N)c1 + hydrogen atom, [H]; 113.4
N-H: CCc1cccc([NH])c1 + hydrogen atom, [H]; 90.7
C-H: CCc1[c]c(N)ccc1 + hydrogen atom, [H]; 113.1

CCc1cccc(O)c1:

C-C: methyl radical, [CH3] + [CH2]c1cccc(O)c1; 77.5
C-C: ethyl radical, [CH2]C + Oc1c[c]ccc1; 102.2
C-O: CCc1c[c]ccc1 + hydroxyl radical, [OH]; 111.3
C-H: [CH2]Cc1cccc(O)c1 + hydrogen atom, [H]; 101.6
C-H: C[CH]c1cccc(O)c1 + hydrogen atom, [H]; 87.4
C-H: CCc1[c]ccc(O)c1 + hydrogen atom, [H]; 113.6
C-H: CCc1c[c]cc(O)c1 + hydrogen atom, [H]; 112.5
C-H: CCc1cc[c]c(O)c1 + hydrogen atom, [H]; 113.5
O-H: CCc1cccc([O])c1 + hydrogen atom, [H]; 87.2
C-H: CCc1[c]c(O)ccc1 + hydrogen atom, [H]; 113.2

COc1cccc(F)c1:

C-O: methyl radical, [CH3] + [O]c1cccc(F)c1; 66.0
C-O: methoxy radical, C[O] + Fc1c[c]ccc1; 102.1
C-F: COc1c[c]ccc1 + fluorine atom, [F]; 126.5
C-H: [CH2]Oc1cccc(F)c1 + hydrogen atom, [H]; 97.9
C-H: COc1[c]ccc(F)c1 + hydrogen atom, [H]; 113.6
C-H: COc1c[c]cc(F)c1 + hydrogen atom, [H]; 112.9
C-H: COc1cc[c]c(F)c1 + hydrogen atom, [H]; 116.2
C-H: COc1[c]c(F)ccc1 + hydrogen atom, [H]; 115.4

COc1cccc(N)c1:

C-O: methyl radical, [CH3] + Nc1cccc([O])c1; 64.4
C-O: methoxy radical, C[O] + Nc1c[c]ccc1; 101.7
C-N: COc1c[c]ccc1 + amino radical, [NH2]; 104.0
C-H: [CH2]Oc1cccc(N)c1 + hydrogen atom, [H]; 97.5
C-H: COc1[c]ccc(N)c1 + hydrogen atom, [H]; 113.6
C-H: COc1c[c]cc(N)c1 + hydrogen atom, [H]; 112.3
C-H: COc1cc[c]c(N)c1 + hydrogen atom, [H]; 114.2
N-H: COc1cccc([NH])c1 + hydrogen atom, [H]; 90.3
C-H: COc1[c]c(N)ccc1 + hydrogen atom, [H]; 113.6

CSc1cccc(F)c1:

C-S: methyl radical, [CH3] + Fc1cccc([S])c1; 68.3
C-S: C[S] + Fc1c[c]ccc1; 86.6
C-F: CSc1c[c]ccc1 + fluorine atom, [F]; 126.4
C-H: [CH2]Sc1cccc(F)c1 + hydrogen atom, [H]; 94.2
C-H: CSc1[c]ccc(F)c1 + hydrogen atom, [H]; 113.3
C-H: CSc1c[c]cc(F)c1 + hydrogen atom, [H]; 112.9
C-H: CSc1cc[c]c(F)c1 + hydrogen atom, [H]; 115.9
C-H: CSc1[c]c(F)ccc1 + hydrogen atom, [H]; 114.8

CSc1cccc(N)c1:

C-S: methyl radical, [CH3] + Nc1cccc([S])c1; 66.1
C-S: C[S] + Nc1c[c]ccc1; 85.3
C-N: CSc1c[c]ccc1 + amino radical, [NH2]; 103.1
C-H: [CH2]Sc1cccc(N)c1 + hydrogen atom, [H]; 92.7
C-H: CSc1[c]ccc(N)c1 + hydrogen atom, [H]; 112.2
C-H: CSc1c[c]cc(N)c1 + hydrogen atom, [H]; 111.3
C-H: CSc1cc[c]c(N)c1 + hydrogen atom, [H]; 113.5
N-H: CSc1cccc([NH])c1 + hydrogen atom, [H]; 89.7
C-H: CSc1[c]c(N)ccc1 + hydrogen atom, [H]; 111.9